Acidities, calculated (gas phase, 298.15 K, from a machine-learned potential, ±0.02 eV):

C=C(C)C(=O)CC(=O)O:

ion formed: atom | deprotonation enthalpy (eV)
C=C(C)C(=O)[CH-]C(=O)O: C | 14.257
C=C(C)C(=O)CC(=O)[O-]: O | 14.601

C1CC2CCNC2N1:

C1CC2CCNC2[N-]1: N | 16.770

COC(=O)CCCC#N:

COC(=O)[CH-]CCC#N: C | 15.622
COC(=O)CC[CH-]C#N: C | 16.067

C=CCNC(=O)CS:

C=CCNC(=O)C[S-]: S | 14.726
C=CC[N-]C(=O)CS: N | 15.199
C=CCNC(=O)[CH-]S: C | 15.653

NCc1cnccc1F:

[NH-]Cc1cnccc1F: N | 16.681

N#CCCCCC(=O)O:

N#CCCCCC(=O)[O-]: O | 14.581
N#CCCC[CH-]C(=O)O: C | 15.453
N#C[CH-]CCCC(=O)O: C | 15.617

COCCC(=O)F:

COC[CH-]C(=O)F: C | 15.359

C#CC1COC(OC)C1:

[C-]#CC1COC(OC)C1: C | 16.289

CC(CO)OO:

CC(CO)O[O-]: O | 15.341
CC(C[O-])OO: O | 15.402